**Computed enthalpies of isomers (gas phase, 298.15 K, ±1.2 kJ/mol)**

**C6H9NSi**

isomer: ΔH relative to the lowest isomer listed (kJ/mol)
Nc1cccc([SiH3])c1: 0.0
CC#CC[SiH2]CC#N: 138.6
CC#C[C@H](C#N)C[SiH3]: 201.5

**C6H13N3**

C=C[C@H](CN)N/C=C\N: 0.0
C=C[C@H](CN)N/C=C/N: 7.5